# Computed bond lengths and angles (gas phase, atoms numbered as in the SMILES, hydrogens last)

## CC(=O)OCC(=S)OCOc1ccccc1

bond: length (Å)
C1-C2: 1.495
C2=O3: 1.204
C2-O4: 1.351
O4-C5: 1.422
C5-C6: 1.514
C6=S7: 1.628
C6-O8: 1.322
O8-C9: 1.439
C9-O10: 1.376
O10-C11: 1.378
C11:C12: 1.389
C12:C13: 1.395
C13:C14: 1.387
C14:C15: 1.393
C15:C16: 1.386
C16:C11: 1.392
C1-H17: 1.090
C1-H18: 1.084
C1-H19: 1.086
C5-H20: 1.087
C5-H21: 1.087
C9-H22: 1.091
C9-H23: 1.085
C12-H24: 1.079
C13-H25: 1.081
C14-H26: 1.080
C15-H27: 1.081
C16-H28: 1.080

angle: value (degrees)
C1-C2-O3: 125.9
C1-C2-O4: 111.4
O3-C2-O4: 122.6
C2-O4-C5: 114.2
O4-C5-C6: 113.4
C5-C6-S7: 122.0
C5-C6-O8: 111.4
S7-C6-O8: 126.6
C6-O8-C9: 117.6
O8-C9-O10: 107.2
C9-O10-C11: 117.8
O10-C11-C12: 124.3
O10-C11-C16: 114.9
C12-C11-C16: 120.8

## CN1CC[C@@H](OCP(C)C)[C@@H]2NCO[C@@H]2C[C@@H]1C#N

bond: length (Å)
C1-N2: 1.455
N2-C3: 1.469
C3-C4: 1.520
C4-C5: 1.525
C5-O6: 1.430
O6-C7: 1.422
C7-P8: 1.842
P8-C9: 1.835
P8-C10: 1.835
C5-C11: 1.542
C11-N12: 1.475
N12-C13: 1.441
C13-O14: 1.419
O14-C15: 1.418
C15-C16: 1.516
C16-C17: 1.524
C17-C18: 1.487
C18#N19: 1.157
C17-N2: 1.449
C15-C11: 1.568
C1-H20: 1.098
C1-H21: 1.089
C1-H22: 1.088
C3-H23: 1.092
C3-H24: 1.093
C4-H25: 1.092
C4-H26: 1.093
C5-H27: 1.093
C7-H28: 1.095
C7-H29: 1.094
C9-H30: 1.090
C9-H31: 1.089
C9-H32: 1.090
C10-H33: 1.090
C10-H34: 1.089
C10-H35: 1.089
C11-H36: 1.091
N12-H37: 1.012
C13-H38: 1.086
C13-H39: 1.095
C15-H40: 1.099
C16-H41: 1.090
C16-H42: 1.089
C17-H43: 1.092

angle: value (degrees)
C1-N2-C3: 112.4
C1-N2-C17: 112.2
C3-N2-C17: 113.5
N2-C3-C4: 112.2
C3-C4-C5: 115.5
C4-C5-O6: 110.0
C4-C5-C11: 114.3
O6-C5-C11: 111.1
C5-O6-C7: 115.6
O6-C7-P8: 111.8
C7-P8-C9: 99.7
C7-P8-C10: 99.6
C9-P8-C10: 99.7
C5-C11-N12: 110.0

## O=C(NCCl)NCCl

bond: length (Å)
O1=C2: 1.209
C2-N3: 1.383
N3-C4: 1.417
C4-Cl5: 1.807
C2-N6: 1.384
N6-C7: 1.417
C7-Cl8: 1.807
N3-H9: 1.006
C4-H10: 1.082
C4-H11: 1.083
N6-H12: 1.006
C7-H13: 1.082
C7-H14: 1.083

angle: value (degrees)
O1-C2-N3: 123.3
O1-C2-N6: 123.2
N3-C2-N6: 113.5
C2-N3-C4: 118.4
N3-C4-Cl5: 112.9
C2-N6-C7: 118.2
N6-C7-Cl8: 112.9